# Reaction thermochemistry (calculated, isolated molecules, 298.15 K, machine-learned potential, ±3 kJ/mol)

{"reaction": "C=CCCCCC(C)=O + C#N (hydrogen cyanide) ⇌ C=CCCCCC(C)(O)C#N", "type": "addition of hydrogen cyanide to the carbonyl group", "heat_of_reaction_kj_per_mol": -43.8, "gibbs_energy_of_reaction_kj_per_mol": 5.4}
{"reaction": "C=CCCCCC(C)=O + ClCl (chlorine) ⇌ C=CC(Cl)CCCC(C)=O + Cl (hydrogen chloride)", "type": "chlorination of a saturated carbon", "heat_of_reaction_kj_per_mol": -127.0, "gibbs_energy_of_reaction_kj_per_mol": -119.8}
{"reaction": "C=CCCCCC(C)=O + O (water) ⇌ C=CCCCCC(C)(O)O", "type": "hydration of the carbonyl group", "heat_of_reaction_kj_per_mol": -20.1, "gibbs_energy_of_reaction_kj_per_mol": 31.6}
{"reaction": "C=CCCCCC(C)=O + Cl (hydrogen chloride) ⇌ CC(=O)CCCCC(C)Cl", "type": "addition of hydrogen chloride to the C=C bond", "heat_of_reaction_kj_per_mol": -76.8, "gibbs_energy_of_reaction_kj_per_mol": -29.9}
{"reaction": "C=CCCCCC(C)=O + C=CC=C (1,3-butadiene) ⇌ CC(=O)CCCCC1CC=CCC1", "type": "Diels-Alder reaction with 1,3-butadiene", "heat_of_reaction_kj_per_mol": -164.4, "gibbs_energy_of_reaction_kj_per_mol": -99.8}
{"reaction": "C=CCCCCC(C)=O + C (methane) ⇌ C=CC (propene) + CCCCC(C)=O", "type": "exchange of groups with methane", "heat_of_reaction_kj_per_mol": 10.5, "gibbs_energy_of_reaction_kj_per_mol": 2.6}
{"reaction": "C=CCCCCC(C)=O + NO (hydroxylamine) ⇌ C=CCCCCC(C)=NO + O (water)", "type": "oxime formation", "heat_of_reaction_kj_per_mol": -44.8, "gibbs_energy_of_reaction_kj_per_mol": -35.0}
{"reaction": "C=CCCCCC(C)=O + O (water) ⇌ CC(=O)CCCCCCO", "type": "addition of water to the C=C bond", "heat_of_reaction_kj_per_mol": -33.3, "gibbs_energy_of_reaction_kj_per_mol": 12.7}
{"reaction": "Clc1cc(Cc2ccccc2)n[nH]1 + O[N+](=O)[O-] (nitric acid) ⇌ O=[N+]([O-])c1ccccc1Cc1cc(Cl)[nH]n1 + O (water)", "type": "nitration of the aromatic ring with nitric acid", "heat_of_reaction_kj_per_mol": -120.1, "gibbs_energy_of_reaction_kj_per_mol": -111.9}
{"reaction": "Clc1cc(Cc2ccccc2)n[nH]1 + ClCl (chlorine) ⇌ Clc1cccc(Cc2cc(Cl)[nH]n2)c1 + Cl (hydrogen chloride)", "type": "chlorination of the aromatic ring", "heat_of_reaction_kj_per_mol": -123.9, "gibbs_energy_of_reaction_kj_per_mol": -120.7}
{"reaction": "Clc1cc(Cc2ccccc2)n[nH]1 + O[N+](=O)[O-] (nitric acid) ⇌ O=[N+]([O-])c1ccc(Cc2cc(Cl)[nH]n2)cc1 + O (water)", "type": "nitration of the aromatic ring with nitric acid", "heat_of_reaction_kj_per_mol": -129.6, "gibbs_energy_of_reaction_kj_per_mol": -122.7}
{"reaction": "Clc1cc(Cc2ccccc2)n[nH]1 + ClCl (chlorine) ⇌ Clc1cc(Cc2ccccc2Cl)n[nH]1 + Cl (hydrogen chloride)", "type": "chlorination of the aromatic ring", "heat_of_reaction_kj_per_mol": -124.9, "gibbs_energy_of_reaction_kj_per_mol": -121.1}
{"reaction": "Clc1cc(Cc2ccccc2)n[nH]1 + ClCl (chlorine) ⇌ Clc1cc(C(Cl)c2ccccc2)n[nH]1 + Cl (hydrogen chloride)", "type": "chlorination of a saturated carbon", "heat_of_reaction_kj_per_mol": -114.4, "gibbs_energy_of_reaction_kj_per_mol": -111.5}
{"reaction": "O=C(O)C1=NOCC1 + CN (methylamine) ⇌ CNC(=O)C1=NOCC1 + O (water)", "type": "condensation of the acid with methylamine", "heat_of_reaction_kj_per_mol": -45.1, "gibbs_energy_of_reaction_kj_per_mol": -44.1}
{"reaction": "O=C(O)C1=NOCC1 + ClCl (chlorine) ⇌ O=C(O)C1=NOC(Cl)C1 + Cl (hydrogen chloride)", "type": "chlorination of a saturated carbon", "heat_of_reaction_kj_per_mol": -128.5, "gibbs_energy_of_reaction_kj_per_mol": -125.4}
{"reaction": "O=C(O)C1=NOCC1 + CO (methanol) ⇌ COC(=O)C1=NOCC1 + O (water)", "type": "esterification with methanol", "heat_of_reaction_kj_per_mol": -18.1, "gibbs_energy_of_reaction_kj_per_mol": -14.4}
{"reaction": "O=C(O)C1=NOCC1 + ClCl (chlorine) ⇌ O=C(O)C1=NOCC1Cl + Cl (hydrogen chloride)", "type": "chlorination of a saturated carbon", "heat_of_reaction_kj_per_mol": -109.2, "gibbs_energy_of_reaction_kj_per_mol": -106.2}
{"reaction": "O=C(O)C1=NOCC1 ⇌ C1=NOCC1 + O=C=O (carbon dioxide)", "type": "loss of carbon dioxide", "heat_of_reaction_kj_per_mol": -25.6, "gibbs_energy_of_reaction_kj_per_mol": -69.8}
{"reaction": "O=C(O)C1=NOCC1 + C (methane) ⇌ CC1=NOCC1 + O=CO (formic acid)", "type": "exchange of groups with methane", "heat_of_reaction_kj_per_mol": 19.9, "gibbs_energy_of_reaction_kj_per_mol": 11.2}
{"reaction": "O=C(O)C1=NOCC1 + [H][H] (hydrogen) ⇌ O=C(O)C1CCON1", "type": "hydrogenation of the C=N bond", "heat_of_reaction_kj_per_mol": -58.0, "gibbs_energy_of_reaction_kj_per_mol": -19.8}